## Geometry, computed (isolated molecules, Å, at the energy minimum)

### O=C(/C=C/[C@H](O)Cl)C1CC1, C7H9ClO2

Rotational constants (GHz): 3.122, 0.420, 0.399

19
O=C(/C=C/[C@H](O)Cl)C1CC1
O -1.430 0.298 1.135
C -0.664 0.346 0.189
C 0.617 -0.412 0.180
C 0.909 -1.249 1.176
C 2.168 -2.034 1.250
O 2.974 -1.775 0.160
Cl 1.734 -3.800 1.328
C -0.958 1.167 -1.009
C -2.417 1.362 -1.360
C -1.660 2.490 -0.765
H 1.299 -0.275 -0.646
H 0.208 -1.380 1.990
H 2.681 -1.862 2.195
H 3.787 -2.277 0.256
H -0.247 1.121 -1.819
H -2.661 1.400 -2.411
H -3.115 0.844 -0.721
H -1.374 3.314 -1.399
H -1.852 2.723 0.271

### COC(=O)[C@H]1CC[C@H]1C=O, C7H10O3

Rotational constants (GHz): 2.274, 1.090, 0.914

20
COC(=O)[C@H]1CC[C@H]1C=O
C 2.339 2.030 0.699
O 1.297 1.076 0.935
C 0.217 1.239 0.153
O 0.069 2.155 -0.612
C -0.796 0.163 0.414
C -1.860 -0.113 -0.660
C -1.743 -1.619 -0.333
C -0.371 -1.320 0.355
C 0.731 -1.622 -0.614
O 1.232 -0.816 -1.361
H 1.995 3.034 0.933
H 3.154 1.741 1.353
H 2.648 1.990 -0.342
H -1.253 0.365 1.384
H -1.471 0.126 -1.647
H -2.833 0.352 -0.531
H -2.480 -1.946 0.395
H -1.730 -2.317 -1.168
H -0.180 -1.833 1.295
H 1.037 -2.684 -0.649

### C=CCCC(=N)OCCC, C8H15NO

Rotational constants (GHz): 1.624, 0.920, 0.712

25
C=CCCC(=N)OCCC
C -1.126 -0.209 -2.354
C 0.130 -0.629 -2.489
C 0.831 -1.506 -1.499
C 1.987 -0.776 -0.803
C 1.517 0.434 -0.045
N 1.888 1.641 -0.178
O 0.583 0.090 0.859
C 0.006 1.168 1.607
C -1.061 0.579 2.499
C -2.193 -0.071 1.716
H -1.586 0.440 -3.085
H -1.724 -0.504 -1.501
H 0.709 -0.304 -3.348
H 0.123 -1.852 -0.748
H 1.237 -2.386 -2.002
H 2.733 -0.460 -1.533
H 2.473 -1.456 -0.101
H 2.586 1.704 -0.910
H 0.791 1.664 2.176
H -0.408 1.895 0.906
H -1.451 1.388 3.120
H -0.602 -0.146 3.172
H -2.657 0.649 1.041
H -2.964 -0.452 2.383
H -1.821 -0.900 1.118